Computed electron affinities of radicals (isolated molecules, 298.15 K, from a machine-learned potential, ±0.03 eV)

radical: anion; electron affinity (eV)
CC(C)(C)N([O])C1CCCCCN1: CC(C)(C)N([O-])C1CCCCCN1; 0.792
CC(C)(C)COc1cc2ccc(C(C)(C)C)cc2cc1N[O]: CC(C)(C)COc1cc2ccc(C(C)(C)C)cc2cc1N[O-]; 1.289
CC(C)(C)N(O)C1CCCCC[N]1: CC(C)(C)N(O)C1CCCCC[N-]1; 1.569
CC(C)(C)N1CC(Cc2ccccc2)CC[C]1S(C)(=O)=O: CC(C)(C)N1CC(Cc2ccccc2)CC[C-]1S(C)(=O)=O; 1.624
CC(C)(C)COc1cc2ccc(C(C)(C)C)cc2cc1[N]O: CC(C)(C)COc1cc2ccc(C(C)(C)C)cc2cc1[N-]O; 1.662
CC(C)(C)N([NH])c1nnnn1COC(=O)Oc1[nH]cnc1CO: CC(C)(C)N([NH-])c1nnnn1COC(=O)Oc1[nH]cnc1CO; 1.772
CC(C)(C)N([O])C(Cc1nnn[nH]1)c1sncc1CO: CC(C)(C)N([O-])C(Cc1nnn[nH]1)c1sncc1CO; 1.951
[CH2]S(=O)(=O)C1CCC(Cc2ccccc2)CN1C(C)(C)C: [CH2-]S(=O)(=O)C1CCC(Cc2ccccc2)CN1C(C)(C)C; 2.392
CC(C)(C)[CH]S(=O)(=O)c1cccc(CN)c1C(=O)[N+](=O)[O-]: CC(C)(C)[CH-]S(=O)(=O)c1cccc(CN)c1C(=O)[N+](=O)[O-]; 2.603
CC(C)(C)N([O])C(=C(C#N)B(O)O)c1nnon1: CC(C)(C)N([O-])C(=C(C#N)B(O)O)c1nnon1; 2.617
CC(C)(C)COc1cn(C(=O)O)cc1C([O])=NOC(F)F: CC(C)(C)COc1cn(C(=O)O)cc1C([O-])=NOC(F)F; 3.142
CC(C)(C)N(N)c1nnnn1COC(=O)Oc1[nH]cnc1C[O]: CC(C)(C)N(N)c1nnnn1COC(=O)Oc1[nH]cnc1C[O-]; 3.231
CC(C)(C)N(N)c1nnnn1COC(=O)OC1=C(CO)N=C[N]1: CC(C)(C)N(N)c1nnnn1COC(=O)Oc1[n-]cnc1CO; 3.400
CC(C)(C)N(C(=O)[N]c1nc2ccccc2s1)c1ccncn1: CC(C)(C)N(C(=O)[N-]c1nc2ccccc2s1)c1ccncn1; 3.515
CC(C)(C)N(O)C(=C(C#N)B([O])O)c1nnon1: CC(C)(C)N(O)C(=C(C#N)B([O-])O)c1nnon1; 4.112
CC(C)(C)N(O)C(CC1=NN=N[N]1)c1sncc1CO: CC(C)(C)N(O)C(Cc1nnn[n-]1)c1sncc1CO; 4.746